# Conformers (calculated, gas phase, atoms numbered as in the SMILES, hydrogens last, from a machine-learned potential, ±0.4 kJ/mol)

## CS(=O)(=O)C(=O)/C=C/[C@H](O)c1ccc(Cl)cc1

conformer,shape,relative energy (kJ/mol)
1,C1-S2-C5-O6 -3°; S2-C5-C7-C8 -3°; C7-C8-C9-O10 2°; C8-C9-O10-H24 -173°; C8-C9-C11-C12 67°,0.00
2,C1-S2-C5-O6 -1°; S2-C5-C7-C8 -3°; C7-C8-C9-O10 2°; C8-C9-O10-H24 -172°; C8-C9-C11-C12 59°,0.02
3,C1-S2-C5-O6 0°; S2-C5-C7-C8 -179°; C7-C8-C9-O10 4°; C8-C9-O10-H24 -173°; C8-C9-C11-C12 -110°,2.33
4,C1-S2-C5-O6 -4°; S2-C5-C7-C8 -179°; C7-C8-C9-O10 4°; C8-C9-O10-H24 -172°; C8-C9-C11-C12 -110°,2.40
5,C1-S2-C5-O6 1°; S2-C5-C7-C8 -5°; C7-C8-C9-O10 -125°; C8-C9-O10-H24 53°; C8-C9-C11-C12 -86°,6.00

## CS(=O)(=O)C(=O)/C=C/[C@H](O)c1ccncc1

conformer,shape,relative energy (kJ/mol)
1,C1-S2-C5-O6 -1°; S2-C5-C7-C8 -1°; C7-C8-C9-O10 2°; C8-C9-O10-H23 -175°; C8-C9-C11-C12 -109°,0.00
2,C1-S2-C5-O6 -2°; S2-C5-C7-C8 -4°; C7-C8-C9-O10 1°; C8-C9-O10-H23 -178°; C8-C9-C11-C12 -97°,0.04
3,C1-S2-C5-O6 0°; S2-C5-C7-C8 -179°; C7-C8-C9-O10 3°; C8-C9-O10-H23 -176°; C8-C9-C11-C12 -105°,2.18
4,C1-S2-C5-O6 3°; S2-C5-C7-C8 3°; C7-C8-C9-O10 8°; C8-C9-O10-H23 68°; C8-C9-C11-C12 -75°,2.99
5,C1-S2-C5-O6 2°; S2-C5-C7-C8 179°; C7-C8-C9-O10 -125°; C8-C9-O10-H23 61°; C8-C9-C11-C12 -67°,4.22

## CS(=O)(=O)C(=O)/C=C\[C@H](O)c1ccncc1

conformer,shape,relative energy (kJ/mol)
1,C1-S2-C5-O6 5°; S2-C5-C7-C8 -161°; C7-C8-C9-O10 -75°; C8-C9-O10-H23 73°; C8-C9-C11-C12 -62°; hydrogen bond O10-H···O6 2.08 Å,0.00
2,C1-S2-C5-O6 -3°; S2-C5-C7-C8 169°; C7-C8-C9-O10 -146°; C8-C9-O10-H23 -178°; C8-C9-C11-C12 -104°,0.44
3,C1-S2-C5-O6 -6°; S2-C5-C7-C8 170°; C7-C8-C9-O10 -147°; C8-C9-O10-H23 -177°; C8-C9-C11-C12 77°,0.49
4,C1-S2-C5-O6 -6°; S2-C5-C7-C8 158°; C7-C8-C9-O10 -134°; C8-C9-O10-H23 67°; C8-C9-C11-C12 99°,0.89
5,C1-S2-C5-O6 -4°; S2-C5-C7-C8 164°; C7-C8-C9-O10 -136°; C8-C9-O10-H23 70°; C8-C9-C11-C12 104°,1.04

## CS(=O)(=O)C(=O)/C=C\CO

conformer,shape,relative energy (kJ/mol)
1,C1-S2-C5-O6 -12°; S2-C5-C7-C8 -88°; C7-C8-C9-O10 4°; C8-C9-O10-H18 78°; hydrogen bond O10-H···O4 1.88 Å,0.00
2,C1-S2-C5-O6 1°; S2-C5-C7-C8 -176°; C7-C8-C9-O10 176°; C8-C9-O10-H18 -179°,0.51
3,C1-S2-C5-O6 -5°; S2-C5-C7-C8 164°; C7-C8-C9-O10 70°; C8-C9-O10-H18 -74°; hydrogen bond O10-H···O6 2.04 Å,1.25
4,C1-S2-C5-O6 4°; S2-C5-C7-C8 -170°; C7-C8-C9-O10 166°; C8-C9-O10-H18 -78°,3.10